Proton affinities (calculated, gas phase, 298.15 K, ±0.5 kcal/mol)

**CC(=O)CCC(N)OC(F)(F)F**

ion formed: atom; proton affinity (kcal/mol)
CC(=O)CCC([NH3+])OC(F)(F)F: N; 218.5

**CC(=O)NC(C)N**

CC(=O)NC(C)[NH3+]: N; 225.0
CC(=[OH+])NC(C)N: O; 217.4

**CC(=O)NCC(N)CC(=O)O**

CC(=O)NCC([NH3+])CC(=O)O: N; 233.3
CC(=[OH+])NCC(N)CC(=O)O: O; 219.5

**CC(=O)NCC(N)CF**

CC(=O)NCC([NH3+])CF: N; 229.7
CC(=[OH+])NCC(N)CF: O; 219.2

**CC(=O)NCC(N)c1ccccc1**

CC(=O)NCC([NH3+])c1ccccc1: N; 234.9
CC(=[OH+])NCC(N)c1ccccc1: O; 222.4

**CC(=O)NCC(N)c1ccco1**

CC(=O)NCC([NH3+])c1ccco1: N; 233.8